## Computed isomers (gas phase, 298.15 K, machine-learned potential, ±0.013 eV)

### C12H14N4O2S

isomer,ΔH relative to the lowest isomer listed (eV)
CN[C@H](C(C)=O)[C@@](C)(C=O)c1nc2ncncc2s1,0.025
CN[C@H](C(C)=O)[C@](C)(C=O)c1nc2ncncc2s1,0.000

### C13H23FN4O2

isomer,ΔH relative to the lowest isomer listed (eV)
CC[C@H](N)c1n[nH]c(C(=O)O[C@@H](F)N(C)C)c1C(C)C,0.024
CC[C@H](N)c1n[nH]c(C(=O)O[C@H](F)N(C)C)c1C(C)C,0.000

### C11H10F3N

isomer,ΔH relative to the lowest isomer listed (eV)
FC(F)(F)/C=C(\c1ccncc1)C1CC1,0.015
FC(F)(F)/C=C(/c1ccncc1)C1CC1,0.000